Relaxed molecules: calculated positions (Å); atoms in the order of the SMILES, hydrogens last

19
C5H11BrSSi
C -0.632 0.782 1.632
Si -0.393 -0.055 -0.013
C -1.588 -1.475 -0.202
C -0.587 1.162 -1.407
C 1.344 -0.848 -0.127
C 2.439 0.138 -0.054
S 3.121 0.928 -1.277
Br 2.983 0.486 1.767
H -0.445 0.098 2.461
H 0.033 1.636 1.749
H -1.659 1.142 1.717
H -1.456 -2.211 0.594
H -2.618 -1.120 -0.157
H -1.451 -1.985 -1.157
H -1.605 1.555 -1.425
H -0.386 0.696 -2.373
H 0.097 2.004 -1.298
H 1.378 -1.344 -1.099
H 1.422 -1.589 0.670

Bonds of each atom but hydrogen, with their lengths:
C1: Si2 1.861, H9 1.091, H10 1.089, H11 1.092
Si2: C1 1.861, C3 1.866, C4 1.861, C5 1.913
C3: Si2 1.866, H12 1.092, H13 1.090, H14 1.091
C4: Si2 1.861, H15 1.091, H16 1.091, H17 1.090
C5: Si2 1.913, C6 1.475, H18 1.092, H19 1.091
C6: C5 1.475, S7 1.608, Br8 1.932
S7: C6 1.608
Br8: C6 1.932

Double bond: C6=S7

SMILES: C[Si](C)(C)CC(=S)Br


30
C10H18ClP
C -1.654 1.966 1.661
C -1.574 0.636 1.628
C -1.890 -0.195 0.421
C -3.076 -1.118 0.667
Cl -2.760 -2.323 1.957
C -0.666 -0.981 -0.062
C 0.473 -0.077 -0.546
C 0.051 0.738 -1.727
C 0.143 2.066 -1.811
P 1.945 -1.114 -1.025
C 2.424 -1.750 0.632
C 3.196 0.222 -1.172
H -1.415 2.521 2.556
H -1.956 2.531 0.788
H -1.260 0.093 2.514
H -2.209 0.478 -0.381
H -3.949 -0.556 0.988
H -3.316 -1.689 -0.226
H -0.317 -1.617 0.753
H -0.964 -1.647 -0.877
H 0.777 0.595 0.263
H -0.344 0.179 -2.571
H 0.532 2.653 -0.989
H -0.166 2.595 -2.702
H 2.424 -0.960 1.386
H 3.428 -2.169 0.563
H 1.754 -2.547 0.948
H 4.179 -0.223 -1.328
H 3.228 0.845 -0.276
H 2.965 0.849 -2.030

Bonds of each atom but hydrogen, with their lengths:
C1: C2 1.333, H13 1.080, H14 1.083
C2: C1 1.333, C3 1.499, H15 1.086
C3: C2 1.499, C4 1.523, C6 1.533, H16 1.094
C4: C3 1.523, Cl5 1.793, H17 1.087, H18 1.087
Cl5: C4 1.793
C6: C3 1.533, C7 1.533, H19 1.091, H20 1.094
C7: C6 1.533, C8 1.496, P10 1.863, H21 1.095
C8: C7 1.496, C9 1.334, H22 1.087
C9: C8 1.334, H23 1.082, H24 1.081
P10: C7 1.863, C11 1.838, C12 1.836
C11: P10 1.838, H25 1.092, H26 1.090, H27 1.088
C12: P10 1.836, H28 1.090, H29 1.092, H30 1.087

Double bonds: C1=C2, C8=C9

C3 [C@H]: H16, C4, C6 anticlockwise seen from C2
C7 [C@H]: H21, C8, P10 anticlockwise seen from C6

SMILES: C=C[C@H](CCl)C[C@H](C=C)P(C)C


25
C11H11FO2
C 3.643 -1.642 1.091
C 3.330 -0.381 0.306
O 3.235 0.675 1.248
C 2.082 -0.555 -0.503
C 0.922 0.059 -0.256
C -0.258 -0.193 -1.122
O -0.142 -0.755 -2.199
C -1.599 0.260 -0.652
C -1.848 0.633 0.670
C -3.123 1.015 1.071
C -4.132 1.026 0.126
F -5.363 1.400 0.502
C -3.922 0.662 -1.195
C -2.648 0.272 -1.575
H 4.577 -1.515 1.634
H 3.733 -2.496 0.423
H 2.844 -1.833 1.804
H 4.155 -0.185 -0.389
H 3.128 1.498 0.766
H 2.132 -1.244 -1.340
H 0.839 0.739 0.579
H -1.058 0.611 1.405
H -3.338 1.299 2.089
H -4.745 0.684 -1.893
H -2.444 -0.034 -2.590

Bonds of each atom but hydrogen, with their lengths:
C1: C2 1.518, H15 1.088, H16 1.088, H17 1.088
C2: C1 1.518, O3 1.418, C4 1.497, H18 1.096
O3: C2 1.418, H19 0.960
C4: C2 1.497, C5 1.336, H20 1.085
C5: C4 1.336, C6 1.485, H21 1.080
C6: C5 1.485, O7 1.220, C8 1.491
O7: C6 1.220
C8: C6 1.491, C9 1.396, C14 1.397
C9: C8 1.396, C10 1.390, H22 1.079
C10: C9 1.390, C11 1.382, H23 1.079
C11: C10 1.382, F12 1.340, C13 1.386
F12: C11 1.340
C13: C11 1.386, C14 1.385, H24 1.079
C14: C8 1.397, C13 1.385, H25 1.080

Double bonds: C4=C5, C6=O7
Aromatic bonds: C8:C9, C8:C14, C9:C10, C10:C11, C11:C13, C13:C14

C2 [C@H]: H18, O3, C4 anticlockwise seen from C1
C4=C5 E: C2 and C6 on opposite sides

SMILES: C[C@H](O)/C=C/C(=O)c1ccc(F)cc1